## Electron affinities of radicals, calculated (gas phase, 298.15 K, from a machine-learned potential, ±0.5 kcal/mol)

radical	anion	electron affinity (kcal/mol)
CC(=O)[CH]C=CC=CN	CC(=O)[CH-]C=CC=CN	37.7
CCC([O])[Si](C)(C)C	CCC([O-])[Si](C)(C)C	37.7
COCC(=O)N[CH]C(=O)O	COCC(=O)N[CH-]C(=O)O	41.1
CC(=O)CC=CC=C[NH]	CC(=O)CC=CC=C[NH-]	42.5
CN(C)CNC(=O)N[CH]C(=O)O	CN(C)CNC(=O)N[CH-]C(=O)O	42.6
N#C[CH]CC(CN)CC(=O)O	N#C[CH-]CC(CN)CC(=O)O	43.8
C=CC[C](CB(O)O)C(=O)O	C=CC[C-](CB(O)O)C(=O)O	46.6
CO[CH]C(=O)NCC(=O)O	CO[CH-]C(=O)NCC(=O)O	48.1
[CH2]C(=O)CC=CC=CN	[CH2-]C(=O)CC=CC=CN	48.3
[O]CCCCS	[O-]CCCCS	48.4
OCCCC[S]	OCCCC[S-]	50.1
N#CCCC([CH]C(=O)O)CN	N#CCCC([CH-]C(=O)O)CN	51.0
[CH2]C(=O)Oc1ccc(C2CC2)nn1	[CH2-]C(=O)Oc1ccc(C2CC2)nn1	56.4
[CH2]C(=O)c1ncc([N+](=O)[O-])cn1	[CH2-]C(=O)c1ncc([N+](=O)[O-])cn1	59.0
[CH2]C(=O)Oc1cc(OC)oc1C=O	[CH2-]C(=O)Oc1cc(OC)oc1C=O	61.5
C=CCC(CB([O])O)C(=O)O	C=CCC(CB([O-])O)C(=O)O	72.5
CN(C)CNC(=O)[N]CC(=O)O	CN(C)CNC(=O)[N-]CC(=O)O	74.4
CN(C)C[N]C(=O)NCC(=O)O	CN(C)C[N-]C(=O)NCC(=O)O	79.0
COCC(=O)[N]CC(=O)O	COCC(=O)[N-]CC(=O)O	88.8
CN(C)CNC(=O)NCC([O])=O	CN(C)CNC(=O)NCC(=O)[O-]	90.6
N#CCCC(CN)CC([O])=O	N#CCCC(CN)CC(=O)[O-]	92.1
COCC(=O)NCC([O])=O	COCC(=O)NCC(=O)[O-]	92.8
C=CCC(CB(O)O)C([O])=O	C=CCC(CB(O)O)C(=O)[O-]	95.7